Reaction enthalpies from bond strengths, computed (isolated molecules, 298.15 K, bond dissociation enthalpies in kcal/mol, machine-learned potential, ±0.6 kcal/mol)

CC(C)C1C=COC1 + O (water) -> CC(O)C1C=COC1 + C (methane)
Broken: C-C in CC(C)C1C=COC1 88.4, O-H in O (water) 118.6
Formed: C-O in CC(O)C1C=COC1 97.0, C-H in C (methane) 104.7
ΔH = 207.0 - 201.7 = 5.3 kcal/mol

C#CCC(=O)c1cccc(C)c1 + Br (hydrogen bromide) -> C#CBr (bromoacetylene) + CC(=O)c1cccc(C)c1
Broken: C-C in C#CCC(=O)c1cccc(C)c1 118.0, Br-H in Br (hydrogen bromide) 87.2
Formed: C-Br in C#CBr (bromoacetylene) 95.3, C-H in CC(=O)c1cccc(C)c1 96.8
ΔH = 205.2 - 192.1 = 13.1 kcal/mol

FC(F)(F)CC=NCc1ccccc1 + CCl (chloromethane) -> CC(F)(F)F + ClCC=NCc1ccccc1
Broken: C-C in FC(F)(F)CC=NCc1ccccc1 88.9, C-Cl in CCl (chloromethane) 83.6
Formed: C-C in CC(F)(F)F 102.9, C-Cl in ClCC=NCc1ccccc1 72.2
ΔH = 172.5 - 175.1 = -2.6 kcal/mol